Calculated reaction energies (gas phase, 298.15 K, ±0.6 kcal/mol)

| reaction | type | heat of reaction (kcal/mol) |
| --- | --- | --- |
| CCC(C)CCC(F)(F)F + methane, C ⇌ butane, CCCC + CCCC(F)(F)F | exchange of groups with methane | 3.3 |
| CCC(C)CCC(F)(F)F + chlorine, ClCl ⇌ CCC(C)(Cl)CCC(F)(F)F + hydrogen chloride, Cl | chlorination of a saturated carbon | -33.4 |
| CCC(C)CCCl + water, O ⇌ CCC(C)CCO + hydrogen chloride, Cl | exchange of chlorine for hydroxyl | 7.1 |
| CCC(C)CCCl + methane, C ⇌ ethane, CC + CC(C)CCCl | exchange of groups with methane | 2.0 |